Computed geometry (isolated molecules, Å, at the energy minimum):

**C=C(CO/C=C\C(F)(F)F)P(C)C, C8H12F3OP**

25
C=C(CO/C=C\C(F)(F)F)P(C)C
C 1.8020 0.7611 2.2552
C 1.5246 0.4216 0.9905
C 0.9369 1.4468 0.0629
O -0.3317 1.0486 -0.4769
C -1.3433 1.0535 0.4062
C -2.5905 0.7202 0.0693
C -2.9821 0.3142 -1.3083
F -2.2834 -0.7399 -1.7593
F -2.8140 1.2928 -2.2082
F -4.2758 -0.0318 -1.3427
P 1.9289 -1.2837 0.4435
C 0.2635 -2.0655 0.4633
C 2.1076 -1.0433 -1.3689
H 1.5650 1.7459 2.6417
H 2.2812 0.0643 2.9300
H 0.8275 2.4070 0.5736
H 1.5671 1.5916 -0.8113
H -1.0996 1.3390 1.4230
H -3.3703 0.7472 0.8110
H -0.1095 -2.0955 1.4861
H -0.4542 -1.5518 -0.1727
H 0.3743 -3.0933 0.1164
H 2.9980 -0.4535 -1.5837
H 1.2336 -0.5712 -1.8177
H 2.2442 -2.0244 -1.8229

Rotational constants (GHz): 1.228, 0.376, 0.344

**C=C(CO/C=C/C(F)(F)F)S(C)(=O)=O, C7H9F3O3S**

23
C=C(CO/C=C/C(F)(F)F)S(C)(=O)=O
C 0.0878 0.5609 -2.9561
C -0.2280 -0.0662 -1.8261
C -0.3647 0.6029 -0.4983
O 0.6490 0.0930 0.3677
C 0.6408 0.5648 1.6271
C -0.2051 1.4564 2.1457
C -0.0769 1.8843 3.5612
F -1.1903 1.6189 4.2587
F 0.1212 3.2080 3.6568
F 0.9384 1.2878 4.1956
S -0.6721 -1.7837 -1.9157
C 0.7116 -2.6378 -1.2342
O -1.7886 -1.9600 -1.0329
O -0.7691 -2.1459 -3.2983
H 0.1071 0.0250 -3.8937
H 0.3094 1.6195 -2.9547
H -0.2400 1.6818 -0.6125
H -1.3455 0.3875 -0.0699
H 1.4364 0.1308 2.2130
H -1.0142 1.9138 1.6000
H 0.8713 -2.2988 -0.2163
H 1.5806 -2.4515 -1.8585
H 0.4410 -3.6914 -1.2587

Rotational constants (GHz): 1.536, 0.221, 0.214

**C=C(CO/C=C/C(F)(F)F)c1ccco1, C10H9F3O2**

24
C=C(CO/C=C/C(F)(F)F)c1ccco1
C 1.1141 2.4976 1.0361
C 0.9447 1.2302 0.6389
C -0.1524 0.8669 -0.3111
O -1.0736 0.0064 0.3610
C -2.1098 -0.4318 -0.3667
C -2.3724 -0.1545 -1.6472
C -3.5671 -0.7243 -2.3158
F -3.2287 -1.4855 -3.3693
F -4.3711 0.2386 -2.7946
F -4.3078 -1.4867 -1.5035
C 1.8154 0.1488 1.0590
C 1.8312 -1.1825 0.7669
C 2.9435 -1.7378 1.4717
C 3.5141 -0.7057 2.1388
O 2.8433 0.4515 1.9015
H 0.4434 3.2732 0.6966
H 1.9205 2.7730 1.6986
H -0.6735 1.7659 -0.6449
H 0.2457 0.3427 -1.1851
H -2.7562 -1.0706 0.2165
H -1.7595 0.4789 -2.2674
H 1.1261 -1.7023 0.1429
H 3.2687 -2.7623 1.4829
H 4.3613 -0.6294 2.7943

Rotational constants (GHz): 1.497, 0.216, 0.199